# Calculated electron affinities of radicals (gas phase, 298.15 K, ±3 kJ/mol)

{"radical": "COC(=O)c1c(Cc2ccnnn2)cccc1N[O]", "anion": "COC(=O)c1c(Cc2ccnnn2)cccc1N[O-]", "electron_affinity_kj_per_mol": 189}
{"radical": "COC(=O)c1c(Cc2ccnnn2)cccc1[N]O", "anion": "COC(=O)c1c(Cc2ccnnn2)cccc1[N-]O", "electron_affinity_kj_per_mol": 207}
{"radical": "CS[CH]C(=O)N(c1nccnn1)P(C)C", "anion": "CS[CH-]C(=O)N(c1nccnn1)P(C)C", "electron_affinity_kj_per_mol": 221}
{"radical": "[CH2]S(=O)(=O)c1ccc2cccc(N(C)C)c2c1", "anion": "[CH2-]S(=O)(=O)c1ccc2cccc(N(C)C)c2c1", "electron_affinity_kj_per_mol": 231}